## Conformers, computed (isolated molecules, atoms numbered as in the SMILES, hydrogens last, ±0.1 kcal/mol)

### COc1ncccc1C(F)(F)S[C@@](F)(CNc1nnns1)NN

conformer: shape | ΔE (kcal/mol)
1: C1-O2-C3-N4 0°; C7-C8-C9-F10 -15°; C8-C9-S12-C13 157°; C9-S12-C13-F14 153°; S12-C13-C15-N16 59°; hydrogen bond N23-H···N18 2.22 Å | 0.00
2: C1-O2-C3-N4 -3°; C7-C8-C9-F10 -14°; C8-C9-S12-C13 161°; C9-S12-C13-F14 -176°; S12-C13-C15-N16 -36° | 2.17
3: C1-O2-C3-N4 -2°; C7-C8-C9-F10 33°; C8-C9-S12-C13 -59°; C9-S12-C13-F14 61°; S12-C13-C15-N16 65° | 4.50
4: C1-O2-C3-N4 0°; C7-C8-C9-F10 15°; C8-C9-S12-C13 -169°; C9-S12-C13-F14 -169°; S12-C13-C15-N16 -167° | 6.32
5: C1-O2-C3-N4 1°; C7-C8-C9-F10 -8°; C8-C9-S12-C13 -66°; C9-S12-C13-F14 -179°; S12-C13-C15-N16 -57° | 6.63

### COc1ncccc1CC[C@@H]1CC[C@H]2CC[C@@H]2OC1

1: C1-O2-C3-N4 -1°; C7-C8-C9-C10 -103°; C8-C9-C10-C11 -168°; C9-C10-C11-C12 -160° | 0.00
2: C1-O2-C3-N4 -1°; C7-C8-C9-C10 111°; C8-C9-C10-C11 -49°; C9-C10-C11-C12 -61° | 0.17
3: C1-O2-C3-N4 1°; C7-C8-C9-C10 -100°; C8-C9-C10-C11 -175°; C9-C10-C11-C12 -59° | 0.40
4: C1-O2-C3-N4 -1°; C7-C8-C9-C10 -98°; C8-C9-C10-C11 -180°; C9-C10-C11-C12 65° | 0.65
5: C1-O2-C3-N4 0°; C7-C8-C9-C10 -1°; C8-C9-C10-C11 -179°; C9-C10-C11-C12 -161° | 1.27

### COc1ncccc1CC[C@@H]1CC[C@H]2CC[C@H]2OC1

1: C1-O2-C3-N4 -6°; C7-C8-C9-C10 86°; C8-C9-C10-C11 62°; C9-C10-C11-C12 -164° | 0.00
2: C1-O2-C3-N4 -1°; C7-C8-C9-C10 71°; C8-C9-C10-C11 70°; C9-C10-C11-C12 59° | 1.46
3: C1-O2-C3-N4 -5°; C7-C8-C9-C10 85°; C8-C9-C10-C11 63°; C9-C10-C11-C12 -163° | 1.78
4: C1-O2-C3-N4 1°; C7-C8-C9-C10 105°; C8-C9-C10-C11 -58°; C9-C10-C11-C12 -65° | 1.83
5: C1-O2-C3-N4 0°; C7-C8-C9-C10 101°; C8-C9-C10-C11 177°; C9-C10-C11-C12 -72° | 2.07

### COc1nccnc1[C@@H](O)C(F)(F)C(N)=O

1: C1-O2-C3-N4 -2°; N7-C8-C9-O10 -26°; C8-C9-O10-H23 27°; C8-C9-C11-F12 57°; C9-C11-C14-N15 124°; hydrogen bond O10-H···N7 2.08 Å | 0.00
2: C1-O2-C3-N4 -3°; N7-C8-C9-O10 -19°; C8-C9-O10-H23 16°; C8-C9-C11-F12 178°; C9-C11-C14-N15 -105°; hydrogen bond O10-H···N7 1.98 Å | 0.41
3: C1-O2-C3-N4 -10°; N7-C8-C9-O10 -26°; C8-C9-O10-H23 30°; C8-C9-C11-F12 -66°; C9-C11-C14-N15 102°; hydrogen bond O10-H···N7 2.10 Å | 0.82
4: C1-O2-C3-N4 2°; N7-C8-C9-O10 -102°; C8-C9-O10-H23 79°; C8-C9-C11-F12 60°; C9-C11-C14-N15 144°; hydrogen bond O10-H···O16 1.94 Å | 0.99
5: C1-O2-C3-N4 -4°; N7-C8-C9-O10 -24°; C8-C9-O10-H23 23°; C8-C9-C11-F12 51°; C9-C11-C14-N15 79°; hydrogen bond O10-H···N7 2.02 Å | 1.14

### COc1nccnc1CCCO

1: C1-O2-C3-N4 0°; N7-C8-C9-C10 91°; C8-C9-C10-C11 -80°; C9-C10-C11-O12 67°; C10-C11-O12-H24 -64°; hydrogen bond O12-H···N7 2.07 Å | 0.00
2: C1-O2-C3-N4 0°; N7-C8-C9-C10 -13°; C8-C9-C10-C11 72°; C9-C10-C11-O12 -89°; C10-C11-O12-H24 40°; hydrogen bond O12-H···N7 1.89 Å | 0.16
3: C1-O2-C3-N4 -2°; N7-C8-C9-C10 -99°; C8-C9-C10-C11 -178°; C9-C10-C11-O12 60°; C10-C11-O12-H24 61° | 1.32
4: C1-O2-C3-N4 1°; N7-C8-C9-C10 -14°; C8-C9-C10-C11 -70°; C9-C10-C11-O12 -62°; C10-C11-O12-H24 177° | 1.35
5: C1-O2-C3-N4 1°; N7-C8-C9-C10 100°; C8-C9-C10-C11 -70°; C9-C10-C11-O12 -67°; C10-C11-O12-H24 161° | 1.42

### COc1nccnc1CN[C@@]1(C)N[C@@H](/C=N/O)OC[C@H]1OC

1: C1-O2-C3-N4 1°; N7-C8-C9-N10 70°; C8-C9-N10-C11 78°; C9-N10-C11-C12 53°; N13-C14-C15-N16 -121°; N10 on C11 equatorial; C12 on C11 axial; C15 on C14 equatorial; O21 on C20 axial | 0.00
2: C1-O2-C3-N4 1°; N7-C8-C9-N10 -64°; C8-C9-N10-C11 176°; C9-N10-C11-C12 64°; N13-C14-C15-N16 -111°; N10 on C11 equatorial; C12 on C11 axial; C15 on C14 equatorial; O21 on C20 axial | 1.30
3: C1-O2-C3-N4 1°; N7-C8-C9-N10 -26°; C8-C9-N10-C11 175°; C9-N10-C11-C12 -42°; N13-C14-C15-N16 -121°; N10 on C11 equatorial; C12 on C11 axial; C15 on C14 equatorial; O21 on C20 axial | 1.91
4: C1-O2-C3-N4 -2°; N7-C8-C9-N10 115°; C8-C9-N10-C11 -180°; C9-N10-C11-C12 59°; N13-C14-C15-N16 -117°; hydrogen bond N10-H···O18 2.23 Å | 3.46
5: C1-O2-C3-N4 -1°; N7-C8-C9-N10 115°; C8-C9-N10-C11 -167°; C9-N10-C11-C12 -49°; N13-C14-C15-N16 -4° | 3.65